# Enthalpies of isomers, calculated (isolated molecules, 298.15 K)

## C11H8O5 (±0.7 kcal/mol)

isomer: enthalpy above the lowest of these (kcal/mol)
CC(=O)Oc1cc2ccc(C(=O)O)cc2o1: 0.0
COC(=O)c1cc2ccc(C(=O)O)cc2o1: 1.9
COC(=O)c1ccc2cc(C(=O)O)oc2c1: 2.2
CC(=O)Oc1ccc2cc(C(=O)O)oc2c1: 3.3

## C8H12O2 (±0.2 kcal/mol)

C=CCC(=O)/C=C\CCO: 0.0
C=CCC(=O)/C=C/CCO: 0.2

## C9H7FN2O5 (±0.3 kcal/mol)

O=COc1ccc(F)nc1C(=O)OC/C=N\O: 0.0
O=COc1ccc(F)nc1C(=O)OC/C=N/O: 0.5

## C13H15N4O4P (±0.3 kcal/mol)

CP(C)c1ccccc1C(=O)[C@@H](/C=N\O)c1noc(NO)n1: 0.0
CP(C)c1ccccc1C(=O)[C@@H](/C=N/O)c1noc(NO)n1: 0.5

## C8H13BO3 (±0.2 kcal/mol)

CC(=O)C[C@@H]1C[C@H]1/C=C\B(O)O: 0.0
CC(=O)C[C@@H]1C[C@@H]1/C=C\B(O)O: 0.1
CC(=O)C[C@@H]1C[C@@H]1/C=C/B(O)O: 1.3
CC(=O)C[C@@H]1C[C@H]1/C=C/B(O)O: 1.8

## C6H11NO4 (±0.2 kcal/mol)

CO[C@@H]1CC[C@@]1(NO)C(=O)O: 0.0
CO[C@@H]1CC[C@]1(NO)C(=O)O: 0.2